Geometry and vibrations (computed, isolated molecules, Å, at the energy minimum):

**COc1ccc(COCOCS(C)(=O)=O)cc1, C11H16O5S**

Harmonic vibrations (cm^-1): 14, 25, 27, 54, 66, 83, 112, 126, 176, 194, 210, 245, 249, 270, 307, 335, 348, 384, 404, 422, 437, 459, 486, 523, 528, 595, 608, 646, 700, 723, 771, 794, 825, 840, 858, 926, 937, 953, 959, 971, 983, 1004, 1015, 1033, 1081, 1088, 1129, 1146, 1172, 1183, 1194, 1204, 1214, 1243, 1269, 1282, 1297, 1329, 1337, 1343, 1353, 1359, 1378, 1399, 1439, 1456, 1458, 1467, 1472, 1480, 1507, 1507, 1517, 1530, 1556, 1632, 1665, 3022, 3046, 3055, 3064, 3073, 3091, 3112, 3130, 3149, 3160, 3171, 3174, 3180, 3182, 3207, 3221
Zero-point energy: 167.8 kcal/mol
Entropy at 298.15 K (vibrations below 60 cm^-1 counted as 60): 565.5 J/(mol K)
Rotational constants (GHz): 1.127, 0.143, 0.137

33
C11H16O5S
C -1.6337 -1.1389 0.0700
H 3.9423 -3.0753 2.0838
O 1.1554 -1.7558 0.5130
S 2.9219 -3.6748 0.0457
H -1.0089 0.8821 1.7777
H 5.0381 -2.9919 0.6754
O 3.0394 -5.0681 0.3636
C 1.3165 -3.1382 0.6408
H -2.5825 2.5881 -2.5741
C -1.4399 2.6264 0.6094
H 0.6632 -0.2778 -0.7348
C -1.8810 3.0994 -0.6208
C 0.5788 -1.3639 -0.7289
H -2.2620 5.2449 0.9374
O -0.7399 -1.7856 -0.8426
H -1.7942 6.3297 -0.3899
H -1.3255 -1.3384 1.0983
C -1.7270 0.3416 -0.1613
H 3.8300 -1.6989 0.9332
C -2.1677 0.8369 -1.3940
O 3.0745 -3.2236 -1.3082
H 1.1215 -1.8117 -1.5572
O -1.9938 4.4131 -0.9447
C -1.3631 1.2480 0.8223
H -2.5923 -1.6230 -0.1044
C -1.6350 5.3516 0.0507
C -2.2436 2.1960 -1.6259
H -1.1504 3.3029 1.3981
H -2.4444 0.1430 -2.1770
H 0.5851 -3.7133 0.0688
H -0.5862 5.2455 0.3327
H 1.2592 -3.4132 1.6925
C 4.0450 -2.7568 1.0504

**C=CCCC(=S)C#N, C6H7NS**

Harmonic vibrations (cm^-1): 24, 65, 97, 147, 218, 271, 341, 368, 428, 544, 593, 657, 681, 850, 926, 949, 965, 1016, 1029, 1055, 1195, 1197, 1232, 1284, 1323, 1361, 1364, 1461, 1476, 1494, 1696, 2250, 3039, 3047, 3092, 3118, 3142, 3150, 3240
Zero-point energy: 72.0 kcal/mol
Entropy at 298.15 K (vibrations below 60 cm^-1 counted as 60): 393.2 J/(mol K)
Rotational constants (GHz): 2.023, 1.293, 1.082

15
C6H7NS
C -0.6412 -2.0694 0.5339
H -1.1581 1.8222 -0.0039
C 0.9709 0.3534 -1.9282
C 0.6417 1.0146 -0.8203
H 1.3563 1.7001 -0.3765
H 1.9317 0.4942 -2.4008
H -1.4527 0.2160 1.7998
C -0.4783 0.2800 1.3094
N -1.2811 -2.8173 -0.0792
H -1.3267 0.2085 -0.6815
C 0.1213 -1.0965 1.2755
S 1.5241 -1.5321 1.9585
H 0.1706 0.9165 1.9080
H 0.2849 -0.3452 -2.3897
C -0.6632 0.8549 -0.1050